Computed geometry and vibrations (gas phase, Å, at the energy minimum)

C#Cc1c[nH]c(CC(=O)[C@H]2CCNC2)c1S(=O)(=O)CC(=O)OC, C15H18N2O5S

41
C#Cc1c[nH]c(CC(=O)[C@H]2CCNC2)c1S(=O)(=O)CC(=O)OC C15H18N2O5S
C 4.110 4.137 -1.014
C 3.180 3.523 -0.550
C 2.107 2.776 0.001
C 1.606 2.890 1.276
N 0.618 1.962 1.430
C 0.451 1.236 0.296
C -0.506 0.096 0.195
C -1.501 -0.080 1.316
O -1.459 0.541 2.362
C -2.603 -1.065 1.022
C -3.317 -1.602 2.272
C -4.704 -0.946 2.218
N -5.006 -0.757 0.799
C -3.737 -0.324 0.228
C 1.359 1.725 -0.627
S 1.611 1.123 -2.223
O 0.567 0.184 -2.527
O 1.887 2.209 -3.108
C 3.135 0.189 -2.104
C 2.905 -1.122 -1.400
O 2.517 -1.234 -0.265
O 3.173 -2.153 -2.205
C 2.938 -3.440 -1.619
H 4.912 4.691 -1.435
H 1.880 3.565 2.066
H 0.034 1.803 2.238
H -1.050 0.147 -0.749
H 0.062 -0.839 0.134
H -2.198 -1.869 0.407
H -2.773 -1.357 3.181
H -3.412 -2.685 2.205
H -5.482 -1.530 2.703
H -4.668 0.037 2.690
H -5.256 -1.653 0.398
H -3.699 -0.515 -0.842
H -3.644 0.753 0.384
H 3.463 0.042 -3.130
H 3.849 0.806 -1.562
H 3.539 -3.560 -0.721
H 3.224 -4.159 -2.376
H 1.886 -3.544 -1.365

Harmonic vibrations (cm^-1): 12, 16, 27, 32, 37, 44, 63, 88, 91, 106, 113, 137, 160, 183, 190, 202, 229, 241, 259, 282, 295, 305, 318, 337, 358, 397, 408, 450, 527, 534, 548, 567, 593, 605, 607, 632, 638, 657, 666, 691, 718, 744, 763, 766, 796, 814, 844, 853, 863, 892, 908, 932, 934, 954, 960, 1023, 1028, 1043, 1045, 1072, 1078, 1117, 1131, 1136, 1159, 1183, 1185, 1211, 1218, 1233, 1240, 1244, 1260, 1272, 1308, 1330, 1337, 1342, 1349, 1349, 1370, 1383, 1405, 1409, 1432, 1445, 1472, 1480, 1480, 1489, 1497, 1500, 1506, 1513, 1552, 1602, 1753, 1788, 2175, 3024, 3039, 3054, 3061, 3068, 3076, 3083, 3094, 3120, 3125, 3131, 3152, 3157, 3187, 3280, 3463, 3504, 3577
Zero-point energy: 848 kJ/mol
Entropy at 298.15 K (vibrations below 60 cm^-1 counted as 60): 674.1 J/(mol K)
Rotational constants (GHz): 0.346, 0.149, 0.123

C#Cc1c[nH]c(CC)c1B(O)OC, C9H12BNO2

25
C#Cc1c[nH]c(CC)c1B(O)OC C9H12BNO2
C -4.184 0.156 0.254
C -3.100 -0.370 0.362
C -1.800 -0.936 0.457
C -1.496 -2.155 1.014
N -0.144 -2.324 0.896
C 0.426 -1.246 0.275
C 1.904 -1.176 0.074
C 2.606 -0.387 1.179
C -0.577 -0.340 -0.020
B -0.428 1.036 -0.718
O -1.490 1.847 -0.994
O 0.819 1.460 -1.070
C 0.955 2.721 -1.715
H -5.145 0.599 0.174
H -2.128 -2.898 1.466
H 0.363 -3.131 1.208
H 2.304 -2.192 0.029
H 2.102 -0.705 -0.886
H 2.412 -0.826 2.158
H 3.683 -0.373 1.018
H 2.245 0.639 1.186
H -2.327 1.470 -0.706
H 2.014 2.876 -1.900
H 0.573 3.522 -1.085
H 0.414 2.734 -2.659

Harmonic vibrations (cm^-1): 54, 60, 76, 90, 114, 116, 156, 180, 209, 215, 271, 320, 330, 379, 420, 463, 533, 559, 571, 578, 630, 644, 669, 671, 690, 720, 752, 773, 789, 961, 969, 1024, 1070, 1094, 1107, 1117, 1156, 1190, 1215, 1237, 1295, 1302, 1350, 1380, 1390, 1410, 1419, 1485, 1491, 1503, 1509, 1509, 1513, 1516, 1553, 1605, 2158, 3035, 3040, 3044, 3106, 3119, 3122, 3134, 3142, 3275, 3460, 3670, 3790
Zero-point energy: 529 kJ/mol
Entropy at 298.15 K (vibrations below 60 cm^-1 counted as 60): 491.3 J/(mol K)
Rotational constants (GHz): 0.900, 0.762, 0.431

C#Cc1c[nH]nc1[C@H](O)/C=N/O, C7H7N3O2

19
C#Cc1c[nH]nc1[C@H](O)/C=N/O C7H7N3O2
C -1.658 0.629 2.492
C -1.567 0.282 1.340
C -1.430 -0.110 -0.015
C -2.343 -0.788 -0.800
N -1.777 -0.923 -2.015
N -0.551 -0.378 -2.085
C -0.329 0.121 -0.879
C 0.977 0.798 -0.585
O 1.678 1.082 -1.779
C 1.825 -0.070 0.299
N 2.150 0.363 1.449
O 2.941 -0.573 2.126
H -1.735 0.933 3.506
H -3.325 -1.163 -0.576
H -2.166 -1.358 -2.830
H 0.788 1.731 -0.051
H 1.246 0.593 -2.488
H 2.154 -1.040 -0.067
H 3.122 -0.129 2.956

Harmonic vibrations (cm^-1): 23, 57, 107, 141, 161, 208, 236, 277, 320, 356, 368, 406, 458, 491, 521, 569, 574, 608, 613, 661, 673, 736, 821, 833, 948, 959, 984, 1078, 1089, 1135, 1146, 1233, 1266, 1274, 1319, 1328, 1403, 1425, 1446, 1499, 1517, 1593, 1703, 2182, 3070, 3130, 3277, 3465, 3686, 3770, 3844
Zero-point energy: 365 kJ/mol
Entropy at 298.15 K (vibrations below 60 cm^-1 counted as 60): 442.1 J/(mol K)
Rotational constants (GHz): 1.239, 0.740, 0.523

C#Cc1cc(B(O)O)cc(C(C)(C)C)c1, C12H15BO2

30
C#Cc1cc(B(O)O)cc(C(C)(C)C)c1 C12H15BO2
C -4.091 -1.596 -1.870
C -3.118 -1.279 -1.230
C -1.966 -0.903 -0.467
C -1.869 -1.248 0.879
C -0.747 -0.887 1.628
B -0.599 -1.254 3.142
O -1.563 -1.886 3.875
O 0.561 -0.922 3.774
C 0.270 -0.171 0.991
C 0.201 0.195 -0.357
C 1.341 0.992 -0.982
C 1.098 1.281 -2.461
C 1.479 2.328 -0.245
C 2.647 0.202 -0.852
C -0.929 -0.185 -1.075
H -4.948 -1.871 -2.432
H -2.687 -1.806 1.319
H -2.357 -2.084 3.381
H 0.548 -1.183 4.697
H 1.136 0.104 1.578
H 1.021 0.362 -3.043
H 0.189 1.864 -2.613
H 1.934 1.858 -2.857
H 0.557 2.907 -0.322
H 1.698 2.181 0.812
H 2.290 2.913 -0.681
H 2.886 -0.009 0.189
H 2.579 -0.747 -1.384
H 3.472 0.776 -1.277
H -1.032 0.066 -2.119

Harmonic vibrations (cm^-1): 25, 38, 81, 103, 117, 141, 164, 233, 238, 271, 299, 304, 318, 335, 348, 363, 389, 402, 453, 486, 491, 497, 528, 553, 578, 592, 616, 633, 661, 696, 722, 795, 876, 897, 924, 930, 947, 953, 957, 964, 1001, 1014, 1033, 1050, 1055, 1157, 1163, 1224, 1245, 1247, 1290, 1310, 1344, 1395, 1401, 1402, 1406, 1431, 1460, 1472, 1488, 1491, 1496, 1511, 1514, 1527, 1633, 1641, 2164, 3028, 3029, 3033, 3104, 3105, 3110, 3111, 3116, 3118, 3161, 3189, 3215, 3463, 3861, 3897
Zero-point energy: 646 kJ/mol
Entropy at 298.15 K (vibrations below 60 cm^-1 counted as 60): 513.3 J/(mol K)
Rotational constants (GHz): 0.630, 0.477, 0.289

C#Cc1cc(B(O)O)ccc1[N+](=O)[O-], C8H6BNO4

20
C#Cc1cc(B(O)O)ccc1[N+](=O)[O-] C8H6BNO4
C -0.664 -2.783 2.535
C -0.290 -2.036 1.665
C 0.059 -1.087 0.657
C -0.571 0.164 0.660
C -0.306 1.130 -0.309
B -1.021 2.520 -0.262
O -0.727 3.411 -1.253
O -1.889 2.752 0.763
C 0.606 0.827 -1.326
C 1.232 -0.409 -1.371
C 0.964 -1.339 -0.379
N 1.678 -2.617 -0.457
O 1.947 -3.036 -1.575
O 1.972 -3.168 0.591
H -0.963 -3.461 3.294
H -1.285 0.372 1.444
H -1.175 4.256 -1.199
H -2.314 3.610 0.764
H 0.822 1.564 -2.087
H 1.927 -0.668 -2.154

Harmonic vibrations (cm^-1): 44, 48, 72, 113, 129, 150, 215, 246, 270, 351, 386, 404, 433, 436, 473, 518, 532, 576, 593, 614, 642, 660, 686, 704, 720, 783, 834, 870, 903, 944, 952, 999, 1017, 1097, 1135, 1181, 1220, 1282, 1326, 1376, 1391, 1400, 1438, 1518, 1584, 1628, 1649, 2171, 3202, 3205, 3228, 3462, 3880, 3885
Zero-point energy: 356 kJ/mol
Entropy at 298.15 K (vibrations below 60 cm^-1 counted as 60): 468.6 J/(mol K)
Rotational constants (GHz): 1.321, 0.422, 0.324

C#Cc1cc(B(O)O)nc(P(C)C)c1B(O)O, C9H12B2NO4P

29
C#Cc1cc(B(O)O)nc(P(C)C)c1B(O)O C9H12B2NO4P
C 1.002 0.865 4.279
C 0.816 0.817 3.087
C 0.588 0.762 1.674
C 1.186 1.712 0.840
C 0.957 1.666 -0.527
B 1.553 2.681 -1.589
O 2.384 3.712 -1.281
O 1.209 2.509 -2.883
N 0.170 0.711 -1.073
C -0.399 -0.206 -0.286
P -1.508 -1.465 -1.060
C -0.244 -2.739 -1.459
C -1.742 -0.734 -2.720
C -0.229 -0.229 1.114
B -0.936 -1.313 2.023
O -0.575 -2.613 1.873
O -1.869 -0.999 2.963
H 1.168 0.901 5.327
H 1.815 2.475 1.281
H 2.588 3.781 -0.349
H 0.621 1.744 -2.933
H 0.123 -3.179 -0.535
H -0.715 -3.521 -2.055
H 0.586 -2.310 -2.021
H -2.313 0.189 -2.642
H -0.795 -0.527 -3.214
H -2.317 -1.442 -3.318
H -1.075 -3.189 2.458
H -2.050 -0.061 3.028

Harmonic vibrations (cm^-1): 26, 36, 50, 68, 80, 100, 109, 123, 136, 169, 189, 208, 222, 228, 252, 266, 308, 327, 344, 367, 432, 462, 473, 486, 502, 522, 545, 563, 604, 612, 649, 651, 665, 685, 692, 707, 733, 734, 800, 836, 851, 883, 900, 905, 922, 975, 1002, 1008, 1036, 1076, 1086, 1186, 1212, 1246, 1306, 1312, 1326, 1367, 1395, 1427, 1446, 1462, 1467, 1474, 1481, 1485, 1552, 1614, 2165, 3030, 3038, 3117, 3127, 3138, 3145, 3178, 3457, 3753, 3841, 3887, 3906
Zero-point energy: 557 kJ/mol
Entropy at 298.15 K (vibrations below 60 cm^-1 counted as 60): 584.0 J/(mol K)
Rotational constants (GHz): 0.487, 0.361, 0.224